**Reaction thermochemistry, computed (isolated molecules, 298.15 K, from a machine-learned potential, ±0.03 eV)**

| reaction | ΔH (eV) |
| --- | --- |
| COC(=O)C1C=CC=CC=C1 + Br -> COC(=O)C1C=CCC(Br)C=C1 | -0.244 |
| COC(=O)C1C=CC=CC=C1 + ClCl -> COC(=O)C1(Cl)C=CC=CC=C1 + Cl | -1.077 |
| COC(=O)C1C=CC=CC=C1 + O -> COC(=O)C1C=CC=CCC1O | -0.223 |
| COC(=O)C1C=CC=CC=C1 + [H][H] -> COC(=O)C1C=CC=CCC1 | -0.945 |